**Reaction energies, calculated (gas phase, 298.15 K, ±0.4 to 1 kcal/mol)**

| reaction | type | reaction enthalpy (kcal/mol) |
| --- | --- | --- |
| OOCCCF + [H][H] -> OCCCF + O | reduction of the hydroperoxide with hydrogen | -75.3 |
| OOCCCF + C -> CCF + CCOO | exchange of groups with methane | 2.7 |
| OOCCCF + ClCl -> OOCCC(F)Cl + Cl | chlorination of a saturated carbon | -31.2 |
| OOCCCF + CSC -> OCCCF + CS(C)=O | oxidation of dimethyl sulfide by the hydroperoxide | -44.8 |
| C#CC1CCCC([N+](=O)[O-])O1 + ClCl -> C#CC1CCC(Cl)C([N+](=O)[O-])O1 + Cl | chlorination of a saturated carbon | -26.1 |
| C#CC1CCCC([N+](=O)[O-])O1 + ClCl -> C#CC1CCCC(Cl)([N+](=O)[O-])O1 + Cl | chlorination of a saturated carbon | -26.2 |
| C#CC1CCCC([N+](=O)[O-])O1 + C -> C#C + CC1CCCC([N+](=O)[O-])O1 | exchange of groups with methane | 1.6 |
| C#CC1CCCC([N+](=O)[O-])O1 + 3 [H][H] -> C#CC1CCCC(N)O1 + 2 O | reduction of the nitro group with hydrogen | -109.9 |
| O=[N+]([O-])c1coc([N+](=O)[O-])n1 + O[N+](=O)[O-] -> O=[N+]([O-])c1nc([N+](=O)[O-])c([N+](=O)[O-])o1 + O | nitration of the aromatic ring with nitric acid | -9.9 |
| O=[N+]([O-])c1coc([N+](=O)[O-])n1 + 3 [H][H] -> Nc1coc([N+](=O)[O-])n1 + 2 O | reduction of the nitro group with hydrogen | -119.7 |
| O=[N+]([O-])c1coc([N+](=O)[O-])n1 + ClCl -> O=[N+]([O-])c1nc([N+](=O)[O-])c(Cl)o1 + Cl | chlorination of the aromatic ring | -22.3 |
| O=[N+]([O-])c1coc([N+](=O)[O-])n1 + 3 [H][H] -> Nc1nc([N+](=O)[O-])co1 + 2 O | reduction of the nitro group with hydrogen | -130.5 |
| C=CCNC(=O)COC(C)=O + O -> CC(=O)OCC(=O)NCC(C)O | addition of water to the C=C bond | -14.6 |
| C=CCNC(=O)COC(C)=O + ClCl -> C=CCNC(=O)COC(=O)CCl + Cl | chlorination of a saturated carbon | -23.4 |
| C=CCNC(=O)COC(C)=O + Br -> CC(=O)OCC(=O)NCC(C)Br | addition of hydrogen bromide to the C=C bond | -21.5 |
| C=CCNC(=O)COC(C)=O + Cl -> CC(=O)OCC(=O)NCCCCl | addition of hydrogen chloride to the C=C bond | -15.9 |
| FC(F)(F)CNCC1CC1 + [H][H] -> CC(C)CNCC(F)(F)F | opening of the three-membered ring with hydrogen | -37.2 |
| FC(F)(F)CNCC1CC1 + C -> CC(F)(F)F + CNCC1CC1 | exchange of groups with methane | 2.1 |
| FC(F)(F)CNCC1CC1 + C -> CCNCC1CC1 + FC(F)F | exchange of groups with methane | 8.5 |
| FC(F)(F)CNCC1CC1 + [H][H] -> CCCCNCC(F)(F)F | opening of the three-membered ring with hydrogen | -35.5 |
| COC(=O)Cc1cccc(-c2ccc(C)cc2)c1 + C -> COC(C)=O + Cc1ccc(-c2cccc(C)c2)cc1 | exchange of groups with methane | 1.6 |
| COC(=O)Cc1cccc(-c2ccc(C)cc2)c1 + ClCl -> Cc1ccc(-c2cccc(CC(=O)OCCl)c2)cc1 + Cl | chlorination of a saturated carbon | -26.9 |
| COC(=O)Cc1cccc(-c2ccc(C)cc2)c1 + O -> CO + Cc1ccc(-c2cccc(CC(=O)O)c2)cc1 | hydrolysis of the C(=O)-O bond | 5.2 |
| COC(=O)Cc1cccc(-c2ccc(C)cc2)c1 + ClCl -> COC(=O)Cc1cc(-c2ccc(C)cc2)ccc1Cl + Cl | chlorination of the aromatic ring | -29.8 |